Geometry (computed, gas phase, Å, at the energy minimum)

30
C8H17NO3S
H -0.420 -4.087 0.209
H 3.550 -2.194 -0.055
C -0.759 -3.338 -0.500
N 0.997 0.398 0.534
O -2.650 -2.675 1.154
H -1.214 1.307 -1.759
C 0.022 2.443 -0.399
H -1.036 0.995 0.762
H 0.073 -2.904 -1.045
H -0.823 4.016 0.841
H -0.952 4.313 -0.893
H 0.514 1.026 -1.962
C 2.927 -1.311 0.037
H 1.025 2.877 -0.402
C -0.996 3.541 -0.125
H -0.205 2.529 -2.548
S -1.620 -2.066 0.366
O 1.726 -1.759 0.667
H -0.988 -0.686 2.092
H -0.125 -2.235 2.167
H 0.172 1.919 1.675
H 2.707 -0.885 -0.940
H -2.008 3.131 -0.124
C -0.235 1.788 -1.749
H 3.415 -0.553 0.644
H -1.492 -3.762 -1.184
C -0.419 -1.414 1.517
C -0.027 1.414 0.725
O -1.948 -1.030 -0.570
C 0.789 -0.799 0.866
SMILES: CO/C(CS(C)(=O)=O)=N/CC(C)C

31
C11H14FNO3S
H 0.630 2.209 3.393
H -1.498 -1.718 -3.941
H -1.897 1.867 0.201
C 0.435 0.888 -2.955
F 0.578 -0.490 -4.850
O 2.559 -0.410 1.356
H 0.697 -0.078 3.481
H 1.751 -2.797 0.022
H 0.147 2.029 -1.164
H -2.660 -1.127 -1.815
H 0.132 -2.872 0.782
N -1.412 -0.048 0.996
O 0.061 1.647 1.471
S 1.637 -1.400 1.838
H -0.451 -1.308 2.910
H 1.220 3.186 2.039
C 0.258 -0.546 2.602
C -0.425 0.400 1.656
C -0.048 -0.168 -3.706
H 0.565 -1.485 -0.266
O 2.076 -2.386 2.779
H -3.061 0.564 -0.088
H 1.301 1.436 -3.295
C 1.031 2.174 2.380
C 0.932 -2.219 0.445
C -0.220 1.215 -1.772
H 1.951 1.596 2.344
C -1.795 -0.562 -2.136
C -2.001 0.808 -0.033
C -1.154 -0.903 -3.321
C -1.340 0.498 -1.352
SMILES: CO/C(CS(C)(=O)=O)=N\Cc1ccc(F)cc1

20
C5H10BrNO2S
Br 0.804 -3.452 1.165
C 0.539 -0.705 -1.129
O -1.515 0.153 -0.419
H 1.797 -1.158 1.187
H 1.087 -1.639 -1.017
H 1.435 2.872 -1.395
H -2.090 1.029 1.374
O 2.571 0.599 0.019
C 0.774 2.019 -1.265
H 0.006 -0.709 -2.079
H 0.062 1.959 -2.086
N -0.309 -0.861 1.216
H 0.946 -1.534 2.711
H 0.261 2.083 -0.309
H -3.306 0.925 0.064
C 0.882 -1.538 1.631
S 1.834 0.573 -1.266
C -0.419 -0.501 0.004
H -2.854 -0.524 1.014
C -2.505 0.410 0.582
SMILES: CO/C(C[S@@](C)=O)=N/CBr

20
C5H10BrNO2S
Br 3.238 -0.043 -0.394
C 0.286 -0.150 2.413
C -0.958 1.543 -1.556
H 0.361 -1.235 2.450
H -1.781 1.082 -2.101
H 0.387 0.278 3.407
N 0.766 -1.400 -0.458
H 1.781 -0.842 -2.233
C -1.352 -0.601 0.266
S -1.347 0.320 1.850
C -0.111 -0.476 -0.561
H -0.512 2.318 -2.169
H -1.469 -1.647 0.539
O 0.092 0.589 -1.344
C 1.950 -1.264 -1.247
H 1.038 0.259 1.741
H -2.249 -0.253 -0.241
O -1.297 1.770 1.546
H 2.473 -2.209 -1.297
H -1.294 1.961 -0.611
SMILES: CO/C(C[S@@](C)=O)=N\CBr

32
C9H19NO2S
H -1.776 0.661 -0.368
H -2.951 0.554 0.946
C -1.893 0.462 0.698
H 2.227 2.862 -1.564
H -1.335 1.219 1.250
C -2.124 -1.975 0.194
C 0.119 -1.024 0.785
H -2.689 -1.186 2.751
H 0.442 -2.051 0.990
H -1.936 -1.810 -0.866
H -1.795 -2.985 0.446
C 1.474 -0.078 -0.903
N 0.437 -0.729 -0.602
O 1.091 1.975 1.676
H 3.469 0.600 -0.588
C -1.623 -1.218 2.520
H -1.119 -0.476 3.141
H -3.199 -1.916 0.370
H 1.188 0.070 -4.115
H 2.736 -0.148 0.847
C 1.512 2.905 -0.746
H 1.306 3.935 -0.467
H 0.622 -0.351 1.483
C 2.548 0.487 -0.017
H 0.710 -1.326 -3.105
O 1.766 0.211 -2.197
C 0.808 -0.244 -3.149
S 2.206 2.125 0.713
H -1.250 -2.207 2.796
H -0.167 0.200 -2.953
H 0.588 2.392 -1.007
C -1.390 -0.938 1.039
SMILES: CO/C(C[S@@](C)=O)=N/CC(C)(C)C

25
C7H13NO3S
H -1.933 -0.410 0.819
C 1.851 1.882 0.854
C 0.528 -1.012 -1.650
N 0.472 -1.233 -0.226
O 1.304 0.885 -0.006
C -2.008 -0.509 1.900
H -1.873 -1.541 2.221
C 0.695 -0.408 2.001
H 0.151 0.051 -4.132
H 1.425 -0.470 -1.969
O -0.747 0.196 4.117
H 2.743 1.515 1.360
H 1.537 -0.003 2.559
H 1.118 2.224 1.581
H 0.554 -1.454 2.256
H -1.153 -1.121 -4.018
S -0.747 0.500 2.667
O -1.444 0.329 -1.411
H 2.123 2.706 0.204
H -2.959 -0.121 2.257
C -0.663 -0.213 -2.158
H 0.528 -1.975 -2.162
C -0.808 -0.152 -3.656
C 0.838 -0.274 0.520
H -1.533 0.609 -3.926
SMILES: CO/C(C[S@@](C)=O)=N\CC(C)=O